# Conformers (computed, isolated molecules, atoms numbered as in the SMILES, hydrogens last, from a machine-learned potential, ±0.1 kcal/mol)

## COc1ccc(C[C@H](N=O)C2CCC2)cc1

| conformer | shape | relative energy (kcal/mol) |
| --- | --- | --- |
| 1 | C1-O2-C3-C4 -1°; C5-C6-C7-C8 89°; C6-C7-C8-N9 -70°; C7-C8-N9-O10 133°; C7-C8-C11-C12 -69° | 0.00 |
| 2 | C1-O2-C3-C4 1°; C5-C6-C7-C8 -88°; C6-C7-C8-N9 -69°; C7-C8-N9-O10 133°; C7-C8-C11-C12 -173° | 0.12 |
| 3 | C1-O2-C3-C4 1°; C5-C6-C7-C8 -110°; C6-C7-C8-N9 -178°; C7-C8-N9-O10 127°; C7-C8-C11-C12 -76° | 0.22 |
| 4 | C1-O2-C3-C4 1°; C5-C6-C7-C8 -103°; C6-C7-C8-N9 -178°; C7-C8-N9-O10 102°; C7-C8-C11-C12 62° | 0.51 |
| 5 | C1-O2-C3-C4 180°; C5-C6-C7-C8 -100°; C6-C7-C8-N9 -178°; C7-C8-N9-O10 102°; C7-C8-C11-C12 169° | 0.57 |

## O=C(O)/C(COc1ccccc1)=N/O

| conformer | shape | relative energy (kcal/mol) |
| --- | --- | --- |
| 1 | O1-C2-O3-H15 178°; O1-C2-C4-C5 5°; C2-C4-C5-O6 -137°; C4-C5-O6-C7 71°; C5-O6-C7-C8 -174°; hydrogen bond O3-H···N13 2.02 Å | 0.00 |
| 2 | O1-C2-O3-H15 180°; O1-C2-C4-C5 1°; C2-C4-C5-O6 126°; C4-C5-O6-C7 -66°; C5-O6-C7-C8 168°; hydrogen bond O3-H···N13 2.02 Å | 0.34 |
| 3 | O1-C2-O3-H15 179°; O1-C2-C4-C5 4°; C2-C4-C5-O6 93°; C4-C5-O6-C7 -177°; C5-O6-C7-C8 178°; hydrogen bond O3-H···N13 2.05 Å | 0.79 |
| 4 | O1-C2-O3-H15 -176°; O1-C2-C4-C5 -12°; C2-C4-C5-O6 -57°; C4-C5-O6-C7 -70°; C5-O6-C7-C8 171°; hydrogen bond O3-H···N13 2.06 Å | 1.26 |
| 5 | O1-C2-O3-H15 -1°; O1-C2-C4-C5 -23°; C2-C4-C5-O6 -55°; C4-C5-O6-C7 -74°; C5-O6-C7-C8 -2° | 1.56 |

## N[C@H](NO)[C@]1(C#CBr)C[C@@H](N[C@@H]2CC[C@H](F)CC2)[C@@H](C(F)(F)F)N1

| conformer | shape | relative energy (kcal/mol) |
| --- | --- | --- |
| 1 | H25-N1-C2-N3 79°; N1-C2-N3-O4 56°; C2-N3-O4-H29 -42°; N1-C2-C5-C6 -60°; C9-C10-N11-C12 -62°; N11 on C12 equatorial; F16 on C15 axial; hydrogen bond O4-H···N1 2.12 Å | 0.00 |
| 2 | H25-N1-C2-N3 54°; N1-C2-N3-O4 69°; C2-N3-O4-H29 -126°; N1-C2-C5-C6 55°; C9-C10-N11-C12 -94°; N11 on C12 equatorial; F16 on C15 axial | 1.53 |
| 3 | H25-N1-C2-N3 169°; N1-C2-N3-O4 -46°; C2-N3-O4-H29 -65°; N1-C2-C5-C6 -53°; C9-C10-N11-C12 -163°; N11 on C12 equatorial; F16 on C15 axial; hydrogen bond O4-H···N24 1.98 Å | 1.70 |
| 4 | H25-N1-C2-N3 -173°; N1-C2-N3-O4 176°; C2-N3-O4-H29 -127°; N1-C2-C5-C6 -47°; C9-C10-N11-C12 -151°; N11 on C12 equatorial; F16 on C15 axial | 5.36 |
| 5 | H25-N1-C2-N3 34°; N1-C2-N3-O4 -48°; C2-N3-O4-H29 -123°; N1-C2-C5-C6 177°; C9-C10-N11-C12 59°; N11 on C12 equatorial; F16 on C15 axial | 7.55 |

## N[C@H](NO)[C@@]1(C#CBr)C[C@H](N[C@@H]2CC[C@H](F)CC2)[C@@H](C(F)(F)F)N1

| conformer | shape | relative energy (kcal/mol) |
| --- | --- | --- |
| 1 | H25-N1-C2-N3 -98°; N1-C2-N3-O4 -38°; C2-N3-O4-H29 35°; N1-C2-C5-C6 -63°; C9-C10-N11-C12 179°; N11 on C12 equatorial; F16 on C15 axial; hydrogen bond O4-H···N1 2.01 Å | 0.00 |
| 2 | H25-N1-C2-N3 -69°; N1-C2-N3-O4 67°; C2-N3-O4-H29 -126°; N1-C2-C5-C6 -171°; C9-C10-N11-C12 97°; N11 on C12 equatorial; F16 on C15 axial | 0.94 |
| 3 | H25-N1-C2-N3 26°; N1-C2-N3-O4 -44°; C2-N3-O4-H29 -86°; N1-C2-C5-C6 177°; C9-C10-N11-C12 93°; N11 on C12 equatorial; F16 on C15 axial; hydrogen bond N1-H···O4 2.19 Å | 1.73 |
| 4 | H25-N1-C2-N3 -63°; N1-C2-N3-O4 -53°; C2-N3-O4-H29 -126°; N1-C2-C5-C6 -177°; C9-C10-N11-C12 125°; N11 on C12 equatorial; F16 on C15 axial; hydrogen bond N24-H···O4 2.15 Å | 3.00 |
| 5 | H25-N1-C2-N3 72°; N1-C2-N3-O4 -60°; C2-N3-O4-H29 -129°; N1-C2-C5-C6 -179°; C9-C10-N11-C12 61°; N11 on C12 equatorial; F16 on C15 axial; hydrogen bond N24-H···O4 2.10 Å | 4.65 |

## C=CO[C@H](/C=C/C#N)C1CC1

| conformer | shape | relative energy (kcal/mol) |
| --- | --- | --- |
| 1 | C1-C2-O3-C4 7°; C2-O3-C4-C5 -82°; O3-C4-C5-C6 -6°; O3-C4-C9-C10 -83° | 0.00 |
| 2 | C1-C2-O3-C4 1°; C2-O3-C4-C5 -76°; O3-C4-C5-C6 137°; O3-C4-C9-C10 -154° | 0.92 |
| 3 | C1-C2-O3-C4 170°; C2-O3-C4-C5 -78°; O3-C4-C5-C6 -6°; O3-C4-C9-C10 -82° | 1.00 |
| 4 | C1-C2-O3-C4 8°; C2-O3-C4-C5 -80°; O3-C4-C5-C6 -12°; O3-C4-C9-C10 150° | 1.00 |
| 5 | C1-C2-O3-C4 -10°; C2-O3-C4-C5 -145°; O3-C4-C5-C6 2°; O3-C4-C9-C10 46° | 1.23 |

## C=CO[C@H](/C=C\C#N)C1CC1

| conformer | shape | relative energy (kcal/mol) |
| --- | --- | --- |
| 1 | C1-C2-O3-C4 -2°; C2-O3-C4-C5 -75°; O3-C4-C5-C6 139°; O3-C4-C9-C10 -154° | 0.00 |
| 2 | C1-C2-O3-C4 -1°; C2-O3-C4-C5 -74°; O3-C4-C5-C6 145°; O3-C4-C9-C10 161° | 1.38 |
| 3 | C1-C2-O3-C4 165°; C2-O3-C4-C5 -71°; O3-C4-C5-C6 130°; O3-C4-C9-C10 -153° | 1.52 |
| 4 | C1-C2-O3-C4 165°; C2-O3-C4-C5 -74°; O3-C4-C5-C6 122°; O3-C4-C9-C10 -34° | 1.93 |
| 5 | C1-C2-O3-C4 -9°; C2-O3-C4-C5 -145°; O3-C4-C5-C6 139°; O3-C4-C9-C10 45° | 2.03 |